**Heats of reaction, computed (gas phase, 298.15 K, machine-learned potential, ±3 kJ/mol)**

reaction: type | heat of reaction (kJ/mol) | Gibbs energy of reaction (kJ/mol)
CC(C)C1CCCC(S(C)(=O)=O)C1 + chlorine (ClCl) = CC(C)C1CCC(Cl)C(S(C)(=O)=O)C1 + hydrogen chloride (Cl): chlorination of a saturated carbon | -123.7 | -120.7
CC(C)C1CCCC(S(C)(=O)=O)C1 + chlorine (ClCl) = CC(C)C1(Cl)CCCC(S(C)(=O)=O)C1 + hydrogen chloride (Cl): chlorination of a saturated carbon | -140.9 | -136.8
CC(C)C1CCCC(S(C)(=O)=O)C1 + methane (C) = CC1CCCC(S(C)(=O)=O)C1 + propane (CCC): exchange of groups with methane | 10.7 | 2.3
CC(C)C1CCCC([N+](=O)[O-])C1 + methane (C) = CC1CCCC([N+](=O)[O-])C1 + propane (CCC): exchange of groups with methane | 10.6 | 2.6
CC(C)C1CCCC([N+](=O)[O-])C1 + chlorine (ClCl) = CC(C)C1CC([N+](=O)[O-])CCC1Cl + hydrogen chloride (Cl): chlorination of a saturated carbon | -130.1 | -127.5
CC(C)C1CCCC([N+](=O)[O-])C1 + 3 hydrogen ([H][H]) = CC(C)C1CCCC(N)C1 + 2 water (O): reduction of the nitro group with hydrogen | -427.3 | -413.4
CC(C)C1CCCC([N+](=O)[O-])C1 + chlorine (ClCl) = CC(C)C1CCC(Cl)C([N+](=O)[O-])C1 + hydrogen chloride (Cl): chlorination of a saturated carbon | -126.0 | -123.7